**Computed geometry (isolated molecules, Å, at the energy minimum)**

16
C4H8O3S
O 0.523 -2.301 0.225
H -1.382 -0.807 -1.570
S -0.695 1.245 -0.423
H -1.660 -0.333 0.944
H 0.155 -0.848 2.526
C -0.618 -0.243 0.625
C 0.957 1.175 -1.120
H 1.007 1.983 -1.846
O -1.634 0.891 -1.536
H 0.079 0.906 2.314
O -0.903 -1.639 -1.342
H 1.342 -0.056 1.514
C 0.298 -0.038 1.817
C -0.268 -1.493 -0.181
H 1.688 1.339 -0.332
H 1.111 0.217 -1.613
SMILES: C[C@H](C(=O)O)[S@@](C)=O

23
C9H9NO4
H -1.066 -1.684 -1.283
C -0.185 0.027 -0.336
C 0.623 0.470 0.713
O -1.039 3.145 -0.222
O 1.241 -3.929 2.207
H 0.816 1.528 0.831
C -0.437 -1.336 -0.476
C 0.903 -1.782 1.443
H 0.867 0.845 -2.733
H -0.088 2.324 -2.922
H -3.153 2.428 0.234
C 1.171 -0.432 1.613
O -2.763 1.716 -0.290
H 1.793 -0.110 2.433
C -1.502 2.091 -0.571
O 2.160 -2.302 3.303
H -0.074 -3.313 0.319
H 1.048 2.178 -1.584
C 0.109 -2.255 0.412
H -1.483 0.491 -1.950
C -0.756 1.017 -1.331
N 1.478 -2.745 2.390
C 0.337 1.631 -2.199
SMILES: C[C@H](C(=O)O)c1ccc([N+](=O)[O-])cc1

18
C7H8O3
C -2.296 1.446 0.311
H -3.299 1.832 0.309
C -1.177 2.125 0.658
O 0.782 -0.485 -2.386
H -2.469 -0.696 -0.381
C 0.525 -0.938 -0.072
C -0.518 0.110 0.120
H 0.652 -1.516 1.995
H 1.430 -0.223 -3.051
C 1.448 -0.554 -1.216
H -0.995 3.128 0.994
H 2.061 -1.989 1.026
H -0.003 -1.838 -0.393
C 1.324 -1.207 1.196
C -1.863 0.126 -0.043
O 2.626 -0.340 -1.122
O -0.080 1.327 0.549
H 1.851 -0.309 1.507
SMILES: C[C@H](C(=O)O)c1ccco1

20
C8H9NO2
C 0.086 -0.255 -0.318
C -1.844 -0.736 -1.653
H 0.833 -0.027 3.049
C 0.358 1.784 1.029
H 1.900 -1.042 -1.172
O 1.151 2.568 0.274
N -1.139 -1.399 -2.575
C 0.828 -0.938 -1.274
H 0.738 -2.026 -3.124
H -2.909 -0.666 -1.831
H 0.607 -1.485 2.070
H 1.822 0.284 0.775
C -1.288 -0.155 -0.521
C 0.742 0.326 0.915
H -1.916 0.372 0.184
C 0.176 -1.488 -2.372
H -0.738 -0.365 2.327
O -0.557 2.215 1.681
H 0.812 3.468 0.365
C 0.336 -0.436 2.172
SMILES: C[C@H](C(=O)O)c1ccncc1

26
C8H15FO2
F 1.979 2.714 0.415
C -0.554 -1.807 0.695
H 1.257 -2.497 -1.226
H 1.773 0.235 1.211
H 1.677 2.406 2.375
H -2.532 2.231 -0.866
H -1.510 -1.442 1.067
C -1.300 1.170 0.047
H 0.244 0.446 2.064
C -1.008 -1.107 -1.650
H -0.711 -0.470 -2.484
C 0.838 0.792 1.217
O -2.034 1.059 0.998
H 1.709 -0.871 -1.744
C 1.151 2.252 1.434
O -1.643 1.894 -1.038
H 2.057 -1.411 -0.098
H -0.685 -2.837 0.362
H 0.154 -1.815 1.523
C -0.049 -0.957 -0.469
H 0.251 2.867 1.425
H 0.579 1.051 -0.902
C 0.069 0.545 -0.080
H -2.031 -0.847 -1.373
C 1.328 -1.457 -0.907
H -1.011 -2.141 -1.993
SMILES: CC(C)(C)[C@H](CCF)C(=O)O